# Enthalpies of homolysis (calculated, gas phase, 298.15 K, ±0.4 kcal/mol)

## C=CP(=O)(OC)OC

bond: radicals formed; enthalpy of homolysis (kcal/mol)
- C-P: [CH]=C (vinyl radical) + CO[P](=O)OC; 101.1
- O-P: C=C[P](=O)OC + C[O] (methoxy radical); 109.4
- C-O: C=CP([O])(=O)OC + [CH3] (methyl radical); 90.6
- C-H: [CH]=CP(=O)(OC)OC + [H] (hydrogen atom); 110.4
- C-H: C=[C]P(=O)(OC)OC + [H] (hydrogen atom); 108.4
- C-H: [CH2]OP(=O)(C=C)OC + [H] (hydrogen atom); 99.0

## COC(=O)CC=O

- C-O: [CH3] (methyl radical) + [O]C(=O)CC=O; 89.3
- C-O: C[O] (methoxy radical) + O=[C]CC=O; 100.6
- C-C: CO[C]=O + [CH2]C=O; 84.6
- C-C: [CH2]C(=O)OC + [CH]=O (formyl radical); 77.8
- C-H: [CH2]OC(=O)CC=O + [H] (hydrogen atom); 99.9
- C-H: COC(=O)[CH]C=O + [H] (hydrogen atom); 90.7
- C-H: COC(=O)C[C]=O + [H] (hydrogen atom); 89.9

## Cc1cnnc(F)n1

- C-C: [CH3] (methyl radical) + Fc1n[c]cnn1; 101.2
- C-F: Cc1cnn[c]n1 + [F] (fluorine atom); 128.4
- C-H: [CH2]c1cnnc(F)n1 + [H] (hydrogen atom); 91.6
- C-H: Cc1[c]nnc(F)n1 + [H] (hydrogen atom); 110.2

## CC(CN)N=[N+]=[N-]

- C-C: [CH3] (methyl radical) + [N-]=[N+]=N[CH]CN; 83.2
- C-C: C[CH]N=[N+]=[N-] + [CH2]N; 74.7
- C-N: [CH2]C(C)N=[N+]=[N-] + [NH2] (amino radical); 87.6
- C-N: C[CH]CN + [N]=[N+]=[N-]; 74.5
- C-H: [CH2]C(CN)N=[N+]=[N-] + [H] (hydrogen atom); 102.4
- C-H: C[C](CN)N=[N+]=[N-] + [H] (hydrogen atom); 90.6
- C-H: CC([CH]N)N=[N+]=[N-] + [H] (hydrogen atom); 92.1
- N-H: CC(C[NH])N=[N+]=[N-] + [H] (hydrogen atom); 100.4

## CC(=O)NC(N)=S

- C-C: [CH3] (methyl radical) + NC(=S)N[C]=O; 91.1
- C-N: C[C]=O (acetyl radical) + [NH]C(N)=S; 90.4
- C-N: CC([NH])=O + N[C]=S; 101.0
- C-N: CC(=O)N[C]=S + [NH2] (amino radical); 98.6
- C-H: [CH2]C(=O)NC(N)=S + [H] (hydrogen atom); 98.1
- N-H: CC(=O)[N]C(N)=S + [H] (hydrogen atom); 94.0
- N-H: CC(=O)NC([NH])=S + [H] (hydrogen atom); 98.7

## CC(C)C(O)C(O)C=O

- C-C: [CH3] (methyl radical) + C[CH]C(O)C(O)C=O; 88.8
- C-C: C[CH]C (isopropyl radical) + O=CC(O)[CH]O; 84.5
- C-O: CC(C)[CH]C(O)C=O + [OH] (hydroxyl radical); 97.3
- C-C: CC(C)[CH]O + O=C[CH]O; 69.1
- C-O: CC(C)C(O)[CH]C=O + [OH] (hydroxyl radical); 89.4
- C-C: CC(C)C(O)[CH]O + [CH]=O (formyl radical); 81.5
- C-H: [CH2]C(C)C(O)C(O)C=O + [H] (hydrogen atom); 101.3
- C-H: C[C](C)C(O)C(O)C=O + [H] (hydrogen atom); 97.1
- C-H: CC(C)[C](O)C(O)C=O + [H] (hydrogen atom); 94.5
- O-H: CC(C)C([O])C(O)C=O + [H] (hydrogen atom); 107.4
- C-H: CC(C)C(O)[C](O)C=O + [H] (hydrogen atom); 79.8
- O-H: CC(C)C(O)C([O])C=O + [H] (hydrogen atom); 108.5
- C-H: CC(C)C(O)C(O)[C]=O + [H] (hydrogen atom); 92.1